# Conformers (computed, gas phase, atoms numbered as in the SMILES, hydrogens last, from a machine-learned potential, ±0.1 kcal/mol)

## C=C[C@@H]1CC[C@@H]1C(=O)O

| conformer | shape | relative energy (kcal/mol) |
| --- | --- | --- |
| 1 | C1-C2-C3-C4 -4°; C5-C6-C7-O8 -10°; C6-C7-O9-H19 176° | 0.00 |
| 2 | C1-C2-C3-C4 -129°; C5-C6-C7-O8 -20°; C6-C7-O9-H19 177° | 0.12 |
| 3 | C1-C2-C3-C4 -134°; C5-C6-C7-O8 -9°; C6-C7-O9-H19 176° | 0.16 |
| 4 | C1-C2-C3-C4 -4°; C5-C6-C7-O8 4°; C6-C7-O9-H19 179° | 1.03 |
| 5 | C1-C2-C3-C4 -136°; C5-C6-C7-O8 165°; C6-C7-O9-H19 -177° | 1.49 |

## C=C[C@@H]1CC[C@H]1C(=O)O

| conformer | shape | relative energy (kcal/mol) |
| --- | --- | --- |
| 1 | C1-C2-C3-C4 -130°; C5-C6-C7-O8 45°; C6-C7-O9-H19 -179° | 0.00 |
| 2 | C1-C2-C3-C4 -131°; C5-C6-C7-O8 59°; C6-C7-O9-H19 180° | 0.04 |
| 3 | C1-C2-C3-C4 -9°; C5-C6-C7-O8 100°; C6-C7-O9-H19 178° | 0.22 |
| 4 | C1-C2-C3-C4 -134°; C5-C6-C7-O8 11°; C6-C7-O9-H19 -177° | 1.42 |
| 5 | C1-C2-C3-C4 -131°; C5-C6-C7-O8 -65°; C6-C7-O9-H19 -180° | 1.50 |

## CC(=O)O/C=C(/O)CC(C)C

| conformer | shape | relative energy (kcal/mol) |
| --- | --- | --- |
| 1 | C1-C2-O4-C5 -180°; C2-O4-C5-C6 -175°; C5-C6-O7-H16 -1°; C5-C6-C8-C9 110°; C6-C8-C9-C10 174° | 0.00 |
| 2 | C1-C2-O4-C5 -179°; C2-O4-C5-C6 -176°; C5-C6-O7-H16 0°; C5-C6-C8-C9 -83°; C6-C8-C9-C10 -60° | 0.83 |
| 3 | C1-C2-O4-C5 178°; C2-O4-C5-C6 177°; C5-C6-O7-H16 0°; C5-C6-C8-C9 85°; C6-C8-C9-C10 -178° | 0.86 |
| 4 | C1-C2-O4-C5 180°; C2-O4-C5-C6 -174°; C5-C6-O7-H16 -1°; C5-C6-C8-C9 94°; C6-C8-C9-C10 59° | 1.03 |

## CC(=O)O/C=C(\O)CC(C)C

| conformer | shape | relative energy (kcal/mol) |
| --- | --- | --- |
| 1 | C1-C2-O4-C5 179°; C2-O4-C5-C6 177°; C5-C6-O7-H16 0°; C5-C6-C8-C9 118°; C6-C8-C9-C10 -61° | 0.00 |
| 2 | C1-C2-O4-C5 177°; C2-O4-C5-C6 46°; C5-C6-O7-H16 -31°; C5-C6-C8-C9 120°; C6-C8-C9-C10 -61°; hydrogen bond O7-H···O3 1.76 Å | 0.98 |
| 3 | C1-C2-O4-C5 -180°; C2-O4-C5-C6 -178°; C5-C6-O7-H16 0°; C5-C6-C8-C9 -98°; C6-C8-C9-C10 175° | 1.35 |
| 4 | C1-C2-O4-C5 180°; C2-O4-C5-C6 178°; C5-C6-O7-H16 1°; C5-C6-C8-C9 106°; C6-C8-C9-C10 65° | 1.50 |
| 5 | C1-C2-O4-C5 179°; C2-O4-C5-C6 170°; C5-C6-O7-H16 1°; C5-C6-C8-C9 10°; C6-C8-C9-C10 -167° | 1.61 |

## CN(c1noc([C@@](C)(S)C(F)F)n1)c1ccccc1CN

| conformer | shape | relative energy (kcal/mol) |
| --- | --- | --- |
| 1 | C1-N2-C3-N4 6°; O5-C6-C7-C8 169°; C6-C7-S9-H28 49°; C6-C7-C10-F11 58°; C1-N2-C14-C15 50°; hydrogen bond N21-H···N13 2.30 Å | 0.00 |
| 2 | C1-N2-C3-N4 164°; O5-C6-C7-C8 173°; C6-C7-S9-H28 50°; C6-C7-C10-F11 175°; C1-N2-C14-C15 -47° | 0.61 |
| 3 | C1-N2-C3-N4 11°; O5-C6-C7-C8 45°; C6-C7-S9-H28 53°; C6-C7-C10-F11 -55°; C1-N2-C14-C15 51° | 0.83 |
| 4 | C1-N2-C3-N4 -165°; O5-C6-C7-C8 180°; C6-C7-S9-H28 58°; C6-C7-C10-F11 56°; C1-N2-C14-C15 46° | 0.91 |
| 5 | C1-N2-C3-N4 169°; O5-C6-C7-C8 -22°; C6-C7-S9-H28 -175°; C6-C7-C10-F11 66°; C1-N2-C14-C15 86° | 0.92 |

## O=C(Nc1cccc2ncncc12)[C@@H]1CCCOC1

| conformer | shape | relative energy (kcal/mol) |
| --- | --- | --- |
| 1 | O1-C2-N3-C4 9°; C2-N3-C4-C5 121°; O1-C2-C14-C15 -72°; C2 on C14 axial; hydrogen bond N3-H···O18 2.00 Å | 0.00 |
| 2 | O1-C2-N3-C4 0°; C2-N3-C4-C5 -15°; O1-C2-C14-C15 48°; C2 on C14 equatorial | 1.37 |
| 3 | O1-C2-N3-C4 -10°; C2-N3-C4-C5 -120°; O1-C2-C14-C15 52°; C2 on C14 equatorial | 2.22 |
| 4 | O1-C2-N3-C4 -1°; C2-N3-C4-C5 -6°; O1-C2-C14-C15 -121°; C2 on C14 equatorial | 3.06 |
| 5 | O1-C2-N3-C4 2°; C2-N3-C4-C5 -1°; O1-C2-C14-C15 -102°; hydrogen bond N3-H···O18 2.00 Å | 3.19 |